Proton affinities, calculated (isolated molecules, 298.15 K, ±0.02 eV)

CC(=O)CCCOC=O

ion formed         atom  proton affinity (eV)
CC(=O)CCCOC=[OH+]  O     9.044
CC(=[OH+])CCCOC=O  O     8.840

CC1CC(CO)CO1

ion formed        atom  proton affinity (eV)
CC1CC(CO)C[OH+]1  O     9.140

NCC1CCCCC1F

ion formed        atom  proton affinity (eV)
[NH3+]CC1CCCCC1F  N     9.819

N=C(N)CCC(=O)O

ion formed           atom  proton affinity (eV)
NC(=[NH2+])CCC(=O)O  N     10.290

CCN1CC(F)CC1=O

ion formed          atom  proton affinity (eV)
CCN1CC(F)CC1=[OH+]  O     9.307

N#CC(Br)CC1CC1

ion formed          atom  proton affinity (eV)
[NH+]#CC(Br)CC1CC1  N     8.144

CS(=O)(=O)OCCCl

ion formed           atom  proton affinity (eV)
CS(=O)(=[OH+])OCCCl  O     8.395
CS(=O)(=O)[OH+]CCCl  O     7.708